**Acidities (computed, isolated molecules, 298.15 K, ±2 kJ/mol)**

Oc1nc(Br)co1

ion formed,atom,deprotonation enthalpy (kJ/mol)
[O-]c1nc(Br)co1,O,1361

C#CCCNC(=O)C(N)[N+](=O)[O-]

ion formed,atom,deprotonation enthalpy (kJ/mol)
C#CCCNC(=O)[C-](N)[N+](=O)[O-],C,1383
C#CCC[N-]C(=O)C(N)[N+](=O)[O-],N,1432
[C-]#CCCNC(=O)C(N)[N+](=O)[O-],C,1522

OC1CNC(O)C1

ion formed,atom,deprotonation enthalpy (kJ/mol)
[O-]C1CC(O)CN1,O,1495
[O-]C1CNC(O)C1,O,1499
OC1C[N-]C(O)C1,N,1565

CC1(CCO)OCCO1

ion formed,atom,deprotonation enthalpy (kJ/mol)
CC1(CC[O-])OCCO1,O,1564

NC(=O)c1cc(F)nc(-c2ccccc2)c1

ion formed,atom,deprotonation enthalpy (kJ/mol)
[NH-]C(=O)c1cc(F)nc(-c2ccccc2)c1,N,1433